Bond dissociation enthalpy by substituent (calculated, gas phase, 298.15 K, ±2 kJ/mol)

substituent	molecule	product	bond dissociation enthalpy (kJ/mol)
hydroxymethyl	CC(=O)c1cccc(S(=O)(=O)NCCO)c1	CC(=O)c1c[c]cc(S(=O)(=O)NCCO)c1 + [H]	471
dimethylamino	CC(=O)c1cccc(S(=O)(=O)NCN(C)C)c1	CC(=O)c1c[c]cc(S(=O)(=O)NCN(C)C)c1 + [H]	473
isopropyl	CC(=O)c1cccc(S(=O)(=O)NCC(C)C)c1	CC(=O)c1c[c]cc(S(=O)(=O)NCC(C)C)c1 + [H]	473
tert-butyl	CC(=O)c1cccc(S(=O)(=O)NCC(C)(C)C)c1	CC(=O)c1c[c]cc(S(=O)(=O)NCC(C)(C)C)c1 + [H]	473
ethyl	CCCNS(=O)(=O)c1cccc(C(C)=O)c1	CCCNS(=O)(=O)c1c[c]cc(C(C)=O)c1 + [H]	473
cyclopropyl	CC(=O)c1cccc(S(=O)(=O)NCC2CC2)c1	CC(=O)c1c[c]cc(S(=O)(=O)NCC2CC2)c1 + [H]	474
methyl	CCNS(=O)(=O)c1cccc(C(C)=O)c1	CCNS(=O)(=O)c1c[c]cc(C(C)=O)c1 + [H]	474
formyl	CC(=O)c1cccc(S(=O)(=O)NCC=O)c1	CC(=O)c1c[c]cc(S(=O)(=O)NCC=O)c1 + [H]	474
methoxycarbonyl	COC(=O)CNS(=O)(=O)c1cccc(C(C)=O)c1	COC(=O)CNS(=O)(=O)c1c[c]cc(C(C)=O)c1 + [H]	474
ethynyl	C#CCNS(=O)(=O)c1cccc(C(C)=O)c1	C#CCNS(=O)(=O)c1c[c]cc(C(C)=O)c1 + [H]	474
amino	CC(=O)c1cccc(S(=O)(=O)NCN)c1	CC(=O)c1c[c]cc(S(=O)(=O)NCN)c1 + [H]	474
H	CNS(=O)(=O)c1cccc(C(C)=O)c1	CNS(=O)(=O)c1c[c]cc(C(C)=O)c1 + [H]	474
methoxy	COCNS(=O)(=O)c1cccc(C(C)=O)c1	COCNS(=O)(=O)c1c[c]cc(C(C)=O)c1 + [H]	474
carboxy	CC(=O)c1cccc(S(=O)(=O)NCC(=O)O)c1	CC(=O)c1c[c]cc(S(=O)(=O)NCC(=O)O)c1 + [H]	474
vinyl	C=CCNS(=O)(=O)c1cccc(C(C)=O)c1	C=CCNS(=O)(=O)c1c[c]cc(C(C)=O)c1 + [H]	474
aminomethyl	CC(=O)c1cccc(S(=O)(=O)NCCN)c1	CC(=O)c1c[c]cc(S(=O)(=O)NCCN)c1 + [H]	474
methylthio	CSCNS(=O)(=O)c1cccc(C(C)=O)c1	CSCNS(=O)(=O)c1c[c]cc(C(C)=O)c1 + [H]	474
acetamido	CC(=O)NCNS(=O)(=O)c1cccc(C(C)=O)c1	CC(=O)NCNS(=O)(=O)c1c[c]cc(C(C)=O)c1 + [H]	474
carbamoyl	CC(=O)c1cccc(S(=O)(=O)NCC(N)=O)c1	CC(=O)c1c[c]cc(S(=O)(=O)NCC(N)=O)c1 + [H]	474
fluoro	CC(=O)c1cccc(S(=O)(=O)NCF)c1	CC(=O)c1c[c]cc(S(=O)(=O)NCF)c1 + [H]	474
cyano	CC(=O)c1cccc(S(=O)(=O)NCC#N)c1	CC(=O)c1c[c]cc(S(=O)(=O)NCC#N)c1 + [H]	474
chloro	CC(=O)c1cccc(S(=O)(=O)NCCl)c1	CC(=O)c1c[c]cc(S(=O)(=O)NCCl)c1 + [H]	474
trifluoromethyl	CC(=O)c1cccc(S(=O)(=O)NCC(F)(F)F)c1	CC(=O)c1c[c]cc(S(=O)(=O)NCC(F)(F)F)c1 + [H]	474
hydroxy	CC(=O)c1cccc(S(=O)(=O)NCO)c1	CC(=O)c1c[c]cc(S(=O)(=O)NCO)c1 + [H]	474
bromo	CC(=O)c1cccc(S(=O)(=O)NCBr)c1	CC(=O)c1c[c]cc(S(=O)(=O)NCBr)c1 + [H]	474
mercapto	CC(=O)c1cccc(S(=O)(=O)NCS)c1	CC(=O)c1c[c]cc(S(=O)(=O)NCS)c1 + [H]	474
acetoxy	CC(=O)OCNS(=O)(=O)c1cccc(C(C)=O)c1	CC(=O)OCNS(=O)(=O)c1c[c]cc(C(C)=O)c1 + [H]	474
methylsulfonyl	CC(=O)c1cccc(S(=O)(=O)NCS(C)(=O)=O)c1	CC(=O)c1c[c]cc(S(=O)(=O)NCS(C)(=O)=O)c1 + [H]	474
acetyl	CC(=O)CNS(=O)(=O)c1cccc(C(C)=O)c1	CC(=O)CNS(=O)(=O)c1c[c]cc(C(C)=O)c1 + [H]	474
nitro	CC(=O)c1cccc(S(=O)(=O)NC[N+](=O)[O-])c1	CC(=O)c1c[c]cc(S(=O)(=O)NC[N+](=O)[O-])c1 + [H]	475

substituent	molecule	product	bond dissociation enthalpy (kJ/mol)
formyl	CSCNC(=O)NCC=O	CS[CH]NC(=O)NCC=O + [H]	380
ethyl	CCCNC(=O)NCSC	CCCNC(=O)N[CH]SC + [H]	382
trifluoromethyl	CSCNC(=O)NCC(F)(F)F	CS[CH]NC(=O)NCC(F)(F)F + [H]	382
mercapto	CSCNC(=O)NCS	CS[CH]NC(=O)NCS + [H]	382
isopropyl	CSCNC(=O)NCC(C)C	CS[CH]NC(=O)NCC(C)C + [H]	383
nitro	CSCNC(=O)NC[N+](=O)[O-]	CS[CH]NC(=O)NC[N+](=O)[O-] + [H]	384
H	CNC(=O)NCSC	CNC(=O)N[CH]SC + [H]	384
hydroxymethyl	CSCNC(=O)NCCO	CS[CH]NC(=O)NCCO + [H]	384
carbamoyl	CSCNC(=O)NCC(N)=O	CS[CH]NC(=O)NCC(N)=O + [H]	384
tert-butyl	CSCNC(=O)NCC(C)(C)C	CS[CH]NC(=O)NCC(C)(C)C + [H]	384
phenyl	CSCNC(=O)NCc1ccccc1	CS[CH]NC(=O)NCc1ccccc1 + [H]	384
methylthio	CSCNC(=O)NCSC	CS[CH]NC(=O)NCSC + [H]	385
aminomethyl	CSCNC(=O)NCCN	CS[CH]NC(=O)NCCN + [H]	385
cyclopropyl	CSCNC(=O)NCC1CC1	CS[CH]NC(=O)NCC1CC1 + [H]	385
ethynyl	C#CCNC(=O)NCSC	C#CCNC(=O)N[CH]SC + [H]	386
carboxy	CSCNC(=O)NCC(=O)O	CS[CH]NC(=O)NCC(=O)O + [H]	386
methyl	CCNC(=O)NCSC	CCNC(=O)N[CH]SC + [H]	386
methylsulfonyl	CSCNC(=O)NCS(C)(=O)=O	CS[CH]NC(=O)NCS(C)(=O)=O + [H]	386
acetyl	CSCNC(=O)NCC(C)=O	CS[CH]NC(=O)NCC(C)=O + [H]	386
acetoxy	CSCNC(=O)NCOC(C)=O	CS[CH]NC(=O)NCOC(C)=O + [H]	386
methoxy	COCNC(=O)NCSC	COCNC(=O)N[CH]SC + [H]	387
vinyl	C=CCNC(=O)NCSC	C=CCNC(=O)N[CH]SC + [H]	387
amino	CSCNC(=O)NCN	CS[CH]NC(=O)NCN + [H]	387
acetamido	CSCNC(=O)NCNC(C)=O	CS[CH]NC(=O)NCNC(C)=O + [H]	387
chloro	CSCNC(=O)NCCl	CS[CH]NC(=O)NCCl + [H]	387
hydroxy	CSCNC(=O)NCO	CS[CH]NC(=O)NCO + [H]	387
methoxycarbonyl	COC(=O)CNC(=O)NCSC	COC(=O)CNC(=O)N[CH]SC + [H]	387
cyano	CSCNC(=O)NCC#N	CS[CH]NC(=O)NCC#N + [H]	387
bromo	CSCNC(=O)NCBr	CS[CH]NC(=O)NCBr + [H]	388
fluoro	CSCNC(=O)NCF	CS[CH]NC(=O)NCF + [H]	389
benzyl	CSCNC(=O)NCCc1ccccc1	CS[CH]NC(=O)NCCc1ccccc1 + [H]	389
dimethylamino	CSCNC(=O)NCN(C)C	CS[CH]NC(=O)NCN(C)C + [H]	391

substituent	molecule	product	bond dissociation enthalpy (kJ/mol)
nitro	O=[N+]([O-])CCC[N+](=O)[O-]	O=[N+]([O-])[CH]CC[N+](=O)[O-] + [H]	399
aminomethyl	NCCCC[N+](=O)[O-]	NCCC[CH][N+](=O)[O-] + [H]	402
tert-butyl	CC(C)(C)CCC[N+](=O)[O-]	CC(C)(C)CC[CH][N+](=O)[O-] + [H]	403
cyclopropyl	O=[N+]([O-])CCCC1CC1	O=[N+]([O-])[CH]CCC1CC1 + [H]	403
methylthio	CSCCC[N+](=O)[O-]	CSCC[CH][N+](=O)[O-] + [H]	403
benzyl	O=[N+]([O-])CCCCc1ccccc1	O=[N+]([O-])[CH]CCCc1ccccc1 + [H]	403
isopropyl	CC(C)CCC[N+](=O)[O-]	CC(C)CC[CH][N+](=O)[O-] + [H]	403
ethyl	CCCCC[N+](=O)[O-]	CCCC[CH][N+](=O)[O-] + [H]	403
formyl	O=CCCC[N+](=O)[O-]	O=CCC[CH][N+](=O)[O-] + [H]	403
methyl	CCCC[N+](=O)[O-]	CCC[CH][N+](=O)[O-] + [H]	404
2-oxopropyl	CC(=O)CCCC[N+](=O)[O-]	CC(=O)CCC[CH][N+](=O)[O-] + [H]	404
carbamoyl	NC(=O)CCC[N+](=O)[O-]	NC(=O)CC[CH][N+](=O)[O-] + [H]	404
methoxycarbonyl	COC(=O)CCC[N+](=O)[O-]	COC(=O)CC[CH][N+](=O)[O-] + [H]	405
carboxy	O=C(O)CCC[N+](=O)[O-]	O=C(O)CC[CH][N+](=O)[O-] + [H]	405
dimethylamino	CN(C)CCC[N+](=O)[O-]	CN(C)CC[CH][N+](=O)[O-] + [H]	405
2-hydroxyethyl	O=[N+]([O-])CCCCCO	O=[N+]([O-])[CH]CCCCO + [H]	405
H	CCC[N+](=O)[O-]	CC[CH][N+](=O)[O-] + [H]	405
hydroxymethyl	O=[N+]([O-])CCCCO	O=[N+]([O-])[CH]CCCO + [H]	405
propargyl	C#CCCCC[N+](=O)[O-]	C#CCCC[CH][N+](=O)[O-] + [H]	405
acetoxy	CC(=O)OCCC[N+](=O)[O-]	CC(=O)OCC[CH][N+](=O)[O-] + [H]	405
hydroxy	O=[N+]([O-])CCCO	O=[N+]([O-])[CH]CCO + [H]	405
trifluoromethyl	O=[N+]([O-])CCCC(F)(F)F	O=[N+]([O-])[CH]CCC(F)(F)F + [H]	406
methoxy	COCCC[N+](=O)[O-]	COCC[CH][N+](=O)[O-] + [H]	406
propynyl	CC#CCCC[N+](=O)[O-]	CC#CCC[CH][N+](=O)[O-] + [H]	406
phenyl	O=[N+]([O-])CCCc1ccccc1	O=[N+]([O-])[CH]CCc1ccccc1 + [H]	406
vinyl	C=CCCC[N+](=O)[O-]	C=CCC[CH][N+](=O)[O-] + [H]	406
cyano	N#CCCC[N+](=O)[O-]	N#CCC[CH][N+](=O)[O-] + [H]	406
bromo	O=[N+]([O-])CCCBr	O=[N+]([O-])[CH]CCBr + [H]	406
ethynyl	C#CCCC[N+](=O)[O-]	C#CCC[CH][N+](=O)[O-] + [H]	406
fluoro	O=[N+]([O-])CCCF	O=[N+]([O-])[CH]CCF + [H]	406
methylsulfonyl	CS(=O)(=O)CCC[N+](=O)[O-]	CS(=O)(=O)CC[CH][N+](=O)[O-] + [H]	407
cyanomethyl	N#CCCCC[N+](=O)[O-]	N#CCCC[CH][N+](=O)[O-] + [H]	407
amino	NCCC[N+](=O)[O-]	NCC[CH][N+](=O)[O-] + [H]	407
fluoromethyl	O=[N+]([O-])CCCCF	O=[N+]([O-])[CH]CCCF + [H]	407
chloro	O=[N+]([O-])CCCCl	O=[N+]([O-])[CH]CCCl + [H]	407
mercapto	O=[N+]([O-])CCCS	O=[N+]([O-])[CH]CCS + [H]	408
acetamido	CC(=O)NCCC[N+](=O)[O-]	CC(=O)NCC[CH][N+](=O)[O-] + [H]	409
acetyl	CC(=O)CCC[N+](=O)[O-]	CC(=O)CC[CH][N+](=O)[O-] + [H]	409